**Calculated enthalpies of isomers of C15H20N5O2PS (gas phase, 298.15 K, machine-learned potential, ±1.4 kJ/mol)**

| isomer | relative enthalpy (kJ/mol) |
| --- | --- |
| C[P@@](C[C@H](S[C@H]1CCCN1)C(=O)Nc1ncco1)c1cccnn1 | 0 |
| C[P@@](C[C@@H](S[C@H]1CCCN1)C(=O)Nc1ncco1)c1cccnn1 | 3 |
| C[P@@](C[C@@H](S[C@@H]1CCCN1)C(=O)Nc1ncco1)c1cccnn1 | 11 |
| C[P@@](C[C@H](S[C@@H]1CCCN1)C(=O)Nc1ncco1)c1cccnn1 | 16 |